Computed positions (Å), relaxed molecules. Atoms in the order of the SMILES, hydrogens last

CO/C(O)=C\C(=O)COC(F)(F)F:

atom x y z
C1 -1.72 -1.65 -1.17
O2 -1.37 -0.70 -2.20
C3 -0.39 0.16 -2.00
O4 0.19 0.50 -3.15
C5 0.08 0.70 -0.84
C6 -0.62 0.76 0.42
O7 -1.80 0.50 0.62
C8 0.17 1.30 1.61
O9 1.59 1.11 1.51
C10 2.03 -0.04 2.01
F11 1.88 -0.12 3.34
F12 3.32 -0.15 1.74
F13 1.40 -1.11 1.50
H14 -2.06 -2.53 -1.70
H15 -2.51 -1.24 -0.55
H16 -0.85 -1.87 -0.57
H17 -0.14 -0.09 -3.83
H18 1.01 1.23 -0.93
H19 0.02 2.37 1.66
H20 -0.23 0.85 2.52

Bonds of each atom but hydrogen, with their lengths:
C1: O2 1.44, H14 1.08, H15 1.08, H16 1.08
O2: C1 1.44, C3 1.32
C3: O2 1.32, O4 1.33, C5 1.36
O4: C3 1.33, H17 0.96
C5: C3 1.36, C6 1.44, H18 1.07
C6: C5 1.44, O7 1.22, C8 1.53
O7: C6 1.22
C8: C6 1.53, O9 1.44, H19 1.08, H20 1.09
O9: C8 1.44, C10 1.33
C10: O9 1.33, F11 1.34, F12 1.32, F13 1.34
F11: C10 1.34
F12: C10 1.32
F13: C10 1.34

C3=C5 Z: O2 and C6 on the same side

C#C[C@H](C=C)O/C=C\F:

atom x y z
C1 -1.07 2.34 0.86
C2 -0.99 1.36 0.18
C3 -0.88 0.15 -0.66
C4 -1.10 -1.13 0.10
C5 -1.42 -1.22 1.39
O6 0.37 0.12 -1.36
C7 1.47 0.06 -0.55
C8 2.67 -0.20 -1.03
F9 2.88 -0.46 -2.33
H10 -1.14 3.22 1.45
H11 -1.61 0.22 -1.46
H12 -0.96 -2.02 -0.50
H13 -1.56 -0.33 1.99
H14 -1.57 -2.18 1.86
H15 1.34 0.27 0.50
H16 3.56 -0.22 -0.43

Bonds of each atom but hydrogen, with their lengths:
C1: C2 1.20, H10 1.06
C2: C1 1.20, C3 1.48
C3: C2 1.48, C4 1.50, O6 1.43, H11 1.09
C4: C3 1.50, C5 1.33, H12 1.08
C5: C4 1.33, H13 1.08, H14 1.08
O6: C3 1.43, C7 1.37
C7: O6 1.37, C8 1.32, H15 1.08
C8: C7 1.32, F9 1.34, H16 1.07
F9: C8 1.34

C3 [C@H]: H11, C4, O6 anticlockwise seen from C2
C7=C8 Z: O6 and F9 on the same side